## Reaction enthalpies from bond strengths (computed, isolated molecules, 298.15 K, bond dissociation enthalpies in kJ/mol, ±1.9 kJ/mol)

C=CCOC(=S)CCl + [H][H] → C=C + COC(=S)CCl; broken C-C in C=CCOC(=S)CCl 417.0, H-H in [H][H] 435.4; formed C-H in C=C 462.1, C-H in COC(=S)CCl 416.1; ΔH 852.4 - 878.2 = -25.8 kJ/mol